## Computed bond strengths (gas phase, 298.15 K, some bonds left out, ±2 kJ/mol)

### CC(=O)NCC#CCc1ccccc1

| bond | radicals formed | bond dissociation enthalpy (kJ/mol) |
| --- | --- | --- |
| C-C | [CH2]NC(C)=O + [C]#CCc1ccccc1 | 487 |
| C-H | CC(=O)NCC#CCc1[c]cccc1 + [H] | 473 |
| C-H | CC(=O)NCC#CCc1cc[c]cc1 + [H] | 473 |
| C-C | [C]#CCNC(C)=O + [CH2]c1ccccc1 | 470 |
| C-H | CC(=O)NCC#CCc1c[c]ccc1 + [H] | 470 |
| N-H | CC(=O)[N]CC#CCc1ccccc1 + [H] | 455 |
| C-H | [CH2]C(=O)NCC#CCc1ccccc1 + [H] | 412 |
| C-C | [CH2]C#CCNC(C)=O + [c]1ccccc1 | 381 |
| C-C | [CH3] + O=[C]NCC#CCc1ccccc1 | 370 |
| C-H | CC(=O)N[CH]C#CCc1ccccc1 + [H] | 345 |
| C-N | CC([NH])=O + [CH2]C#CCc1ccccc1 | 344 |
| C-H | CC(=O)NCC#C[CH]c1ccccc1 + [H] | 331 |

### ON=C(Cl)CCCl

| bond | radicals formed | bond dissociation enthalpy (kJ/mol) |
| --- | --- | --- |
| C-C | ON=[C]Cl + [CH2]CCl | 418 |
| C-H | ON=C(Cl)C[CH]Cl + [H] | 410 |
| C-Cl | ON=[C]CCCl + [Cl] | 376 |
| C-H | ON=C(Cl)[CH]CCl + [H] | 372 |
| O-H | [O]N=C(Cl)CCCl + [H] | 365 |
| C-Cl | [CH2]CC(Cl)=NO + [Cl] | 354 |
| C-C | [CH2]C(Cl)=NO + [CH2]Cl | 321 |
| N-O | [OH] + [N]=C(Cl)CCCl | 266 |

### CC(=O)OOC(=O)Cc1ccc(C#N)cc1

| bond | radicals formed | bond dissociation enthalpy (kJ/mol) |
| --- | --- | --- |
| C-C | CC(=O)OOC(=O)Cc1cc[c]cc1 + [C]#N | 560 |
| C-H | CC(=O)OOC(=O)Cc1c[c]c(C#N)cc1 + [H] | 480 |
| C-H | CC(=O)OOC(=O)Cc1[c]cc(C#N)cc1 + [H] | 475 |
| C-C | [CH2]C(=O)OOC(C)=O + N#Cc1cc[c]cc1 | 416 |
| C-H | [CH2]C(=O)OOC(=O)Cc1ccc(C#N)cc1 + [H] | 416 |
| C-O | C[C]=O + N#Cc1ccc(CC(=O)O[O])cc1 | 364 |
| C-O | CC(=O)O[O] + N#Cc1ccc(C[C]=O)cc1 | 359 |
| C-H | CC(=O)OOC(=O)[CH]c1ccc(C#N)cc1 + [H] | 356 |
| O-O | CC([O])=O + N#Cc1ccc(CC([O])=O)cc1 | 150 |

### NC(S)C(=O)OCS

| bond | radicals formed | bond dissociation enthalpy (kJ/mol) |
| --- | --- | --- |
| N-H | [NH]C(S)C(=O)OCS + [H] | 422 |
| C-O | NC(S)[C]=O + [O]CS | 415 |
| C-H | NC(S)C(=O)O[CH]S + [H] | 402 |
| S-H | NC([S])C(=O)OCS + [H] | 366 |
| S-H | NC(S)C(=O)OC[S] + [H] | 364 |
| C-C | N[CH]S + O=[C]OCS | 346 |
| C-H | N[C](S)C(=O)OCS + [H] | 334 |
| C-S | [CH2]OC(=O)C(N)S + [SH] | 313 |
| C-N | [NH2] + O=C([CH]S)OCS | 298 |
| C-S | N[CH]C(=O)OCS + [SH] | 227 |

### CCCOC(=O)C(N)C(=O)OC

| bond | radicals formed | bond dissociation enthalpy (kJ/mol) |
| --- | --- | --- |
| N-H | CCCOC(=O)C([NH])C(=O)OC + [H] | 429 |
| C-H | [CH2]CCOC(=O)C(N)C(=O)OC + [H] | 426 |
| C-O | CCC[O] + COC(=O)C(N)[C]=O | 418 |
| C-O | CCCOC(=O)C(N)[C]=O + C[O] | 418 |
| C-H | [CH2]OC(=O)C(N)C(=O)OCCC + [H] | 418 |
| C-H | C[CH]COC(=O)C(N)C(=O)OC + [H] | 415 |
| C-H | CC[CH]OC(=O)C(N)C(=O)OC + [H] | 413 |
| C-C | [CH3] + [CH2]COC(=O)C(N)C(=O)OC | 382 |
| C-C | [CH2]C + [CH2]OC(=O)C(N)C(=O)OC | 378 |
| C-N | CCCOC(=O)[CH]C(=O)OC + [NH2] | 345 |
| C-H | CCCOC(=O)[C](N)C(=O)OC + [H] | 311 |
| C-C | CCCOC(=O)[CH]N + CO[C]=O | 302 |
| C-C | CCCO[C]=O + COC(=O)[CH]N | 299 |

### Nc1ccc(CC(=O)OP(=O)(O)O)cc1

| bond | radicals formed | bond dissociation enthalpy (kJ/mol) |
| --- | --- | --- |
| O-P | Nc1ccc(CC(=O)O[P](=O)O)cc1 + [OH] | 517 |
| O-H | Nc1ccc(CC(=O)OP([O])(=O)O)cc1 + [H] | 486 |
| C-H | Nc1[c]cc(CC(=O)OP(=O)(O)O)cc1 + [H] | 475 |
| C-H | Nc1c[c]c(CC(=O)OP(=O)(O)O)cc1 + [H] | 473 |
| O-P | Nc1ccc(CC([O])=O)cc1 + O=[P](O)O | 463 |
| C-N | [NH2] + O=C(Cc1cc[c]cc1)OP(=O)(O)O | 439 |
| C-O | Nc1ccc(C[C]=O)cc1 + [O]P(=O)(O)O | 427 |
| C-C | Nc1cc[c]cc1 + [CH2]C(=O)OP(=O)(O)O | 419 |
| N-H | [NH]c1ccc(CC(=O)OP(=O)(O)O)cc1 + [H] | 384 |
| C-C | [CH2]c1ccc(N)cc1 + O=[C]OP(=O)(O)O | 349 |
| C-H | Nc1ccc([CH]C(=O)OP(=O)(O)O)cc1 + [H] | 337 |